Reaction thermochemistry, computed (isolated molecules, 298.15 K, from a machine-learned potential, ±0.03 eV):

reaction: heat of reaction (eV) | Gibbs energy of reaction (eV)
COC(C#N)(Cc1ccc(C(F)(F)F)cc1)OC + chlorine, ClCl ⇌ COC(C#N)(Cc1ccc(C(F)(F)F)cc1)OCCl + hydrogen chloride, Cl: -1.293 | -1.254
COC(C#N)(Cc1ccc(C(F)(F)F)cc1)OC + methane, C ⇌ hydrogen cyanide, C#N + COC(C)(Cc1ccc(C(F)(F)F)cc1)OC: 0.070 | 0.070
COC(C#N)(Cc1ccc(C(F)(F)F)cc1)OC + water, O ⇌ COC(Cc1ccc(C(F)(F)F)cc1)(OC)C(N)=O: -1.026 | -0.508
COC(C#N)(Cc1ccc(C(F)(F)F)cc1)OC + chlorine, ClCl ⇌ COC(C#N)(Cc1ccc(C(F)(F)F)c(Cl)c1)OC + hydrogen chloride, Cl: -1.136 | -1.096
COC(C#N)(Cc1ccc(Cl)cc1)OC + nitric acid, O[N+](=O)[O-] ⇌ COC(C#N)(Cc1ccc(Cl)c([N+](=O)[O-])c1)OC + water, O: -1.024 | -0.952
COC(C#N)(Cc1ccc(Cl)cc1)OC + water, O ⇌ COC(Cc1ccc(Cl)cc1)(OC)C(N)=O: -1.020 | -0.502
COC(C#N)(Cc1ccc(Cl)cc1)OC + chlorine, ClCl ⇌ COC(C#N)(Cc1ccc(Cl)cc1Cl)OC + hydrogen chloride, Cl: -1.230 | -1.199
COC(C#N)(Cc1ccc(Cl)cc1)OC + methane, C ⇌ COC(C)(C#N)OC + Cc1ccc(Cl)cc1: 0.089 | -0.052
COC(C)(CCO)OC ⇌ COC(C)(CC=O)OC + hydrogen, [H][H]: 0.805 | 0.387
COC(C)(CCO)OC + chlorine, ClCl ⇌ COC(C)(CCO)OCCl + hydrogen chloride, Cl: -1.311 | -1.274
COC(C)(CCO)OC + chlorine, ClCl ⇌ COC(C)(OC)C(Cl)CO + hydrogen chloride, Cl: -1.235 | -1.201
COC(C)(CCO)OC + methane, C ⇌ ethanol, CCO + COC(C)(C)OC: 0.149 | 0.047
COC(C)(CF)OC + chlorine, ClCl ⇌ COC(CF)(CCl)OC + hydrogen chloride, Cl: -1.030 | -1.006
COC(C)(CF)OC + chlorine, ClCl ⇌ COC(C)(OC)C(F)Cl + hydrogen chloride, Cl: -1.262 | -1.226
COC(C)(CF)OC + methane, C ⇌ CCF + COC(C)OC: 0.188 | 0.074
COC(C)(CF)OC + methane, C ⇌ fluoromethane, CF + COC(C)(C)OC: 0.172 | 0.136